## Electron affinities of radicals (computed, isolated molecules, 298.15 K, from a machine-learned potential, ±0.4 kcal/mol)

radical: anion | electron affinity (kcal/mol)
- CS(=O)[CH]BS: CS(=O)[CH-]BS | 63.1
- CS(=O)CB[S]: CS(=O)CB[S-] | 67.6
- CS(=O)[CH]Bc1ccc(C#N)cc1: CS(=O)[CH-]Bc1ccc(C#N)cc1 | 75.8